Distorted molecules, calculated positions (Å) and forces (eV/Å, ±0.009). Atoms in the order of the SMILES, hydrogens last

# C=C(C)COC(=O)/C=C/N(C)C

Energy above the relaxed shape: 1.131 eV

atom x y z Fx Fy Fz
C1 -3.650 1.483 -2.638 0.029 -0.005 0.027
C2 -2.688 1.482 -1.714 -0.035 0.050 -0.046
C3 -2.967 1.396 -0.245 -0.003 -0.007 -0.014
C4 -1.249 1.601 -2.119 0.119 -0.266 0.062
O5 -0.484 0.496 -1.611 -0.675 -0.609 -1.186
C6 0.262 0.735 -0.504 -0.453 -14.712 -7.178
O7 0.305 1.685 -0.020 0.810 16.382 8.411
C8 0.959 -0.474 -0.089 0.283 -0.880 -0.004
C9 1.738 -0.411 1.015 -0.237 0.096 -0.242
N10 2.511 -1.396 1.527 0.178 -0.123 0.081
C11 2.943 -1.309 2.905 -0.038 -0.014 -0.029
C12 2.429 -2.719 0.953 0.036 0.038 0.036
H13 -3.416 1.531 -3.693 0.005 0.004 0.009
H14 -4.694 1.441 -2.361 -0.022 -0.007 0.002
H15 -2.513 0.500 0.179 0.004 -0.026 -0.005
H16 -4.037 1.364 -0.054 0.007 0.006 0.012
H17 -2.532 2.246 0.282 -0.012 0.027 0.002
H18 -1.148 1.561 -3.201 -0.013 0.050 0.011
H19 -0.817 2.525 -1.738 -0.013 0.072 -0.020
H20 0.826 -1.367 -0.679 0.047 -0.055 0.052
H21 1.780 0.532 1.548 0.023 -0.017 0.018
H22 3.029 -0.263 3.188 0.003 -0.006 0.005
H23 2.240 -1.798 3.586 0.001 0.003 0.012
H24 3.918 -1.781 3.017 0.001 -0.003 0.003
H25 3.212 -3.341 1.382 -0.022 0.015 -0.008
H26 1.458 -3.187 1.144 -0.021 -0.013 0.000
H27 2.580 -2.664 -0.123 -0.005 0.000 -0.010

# CC[C@H](C#N)CC1CC1

Energy above the relaxed shape: 3.672 eV

atom x y z Fx Fy Fz
C1 2.265 -2.076 -0.969 0.021 -7.917 5.904
C2 0.900 -1.777 -0.815 -7.487 0.679 -0.188
C3 0.560 -0.521 0.099 -0.622 1.886 -7.119
C4 1.061 -0.644 1.322 2.828 -1.705 10.274
N5 1.358 -0.848 2.481 -1.044 0.959 -4.921
C6 -0.945 0.006 0.094 0.988 -7.853 -0.156
C7 -1.103 1.187 0.750 -1.658 9.150 3.624
C8 -0.792 2.576 -0.015 -2.405 -1.675 1.460
C9 -2.312 2.152 0.427 2.909 -2.950 -5.904
H10 2.822 -1.378 -1.322 3.494 4.284 -2.606
H11 2.309 -3.085 -1.465 0.588 1.217 0.048
H12 2.642 -2.328 0.167 -0.263 0.595 -2.638
H13 0.102 -2.601 -0.387 2.525 1.309 -1.100
H14 0.503 -1.553 -1.871 0.019 -0.023 1.504
H15 1.174 0.270 -0.468 -0.817 -0.459 0.957
H16 -1.528 -0.844 0.717 0.975 1.586 -1.521
H17 -1.242 -0.106 -0.947 -0.397 0.605 0.024
H18 -0.923 1.382 1.883 0.179 -1.331 -2.083
H19 -0.531 2.396 -1.072 -0.244 0.633 0.699
H20 -0.472 3.476 0.545 0.340 -0.997 -0.624
H21 -2.798 2.694 1.145 -0.993 1.121 1.647
H22 -2.910 1.813 -0.563 1.065 0.884 2.719